**Bond lengths and angles of C[SiH2]c1cccs1, calculated (isolated molecules, atoms numbered as in the SMILES, hydrogens last)**

{"bond": "C1-Si2", "length_angstrom": 1.862}
{"bond": "Si2-C3", "length_angstrom": 1.855}
{"bond": "C3:C4", "length_angstrom": 1.377}
{"bond": "C4:C5", "length_angstrom": 1.420}
{"bond": "C5:C6", "length_angstrom": 1.367}
{"bond": "C6:S7", "length_angstrom": 1.708}
{"bond": "S7:C3", "length_angstrom": 1.720}
{"bond": "C1-H8", "length_angstrom": 1.090}
{"bond": "C1-H9", "length_angstrom": 1.090}
{"bond": "C1-H10", "length_angstrom": 1.090}
{"bond": "Si2-H11", "length_angstrom": 1.477}
{"bond": "Si2-H12", "length_angstrom": 1.478}
{"bond": "C4-H13", "length_angstrom": 1.080}
{"bond": "C5-H14", "length_angstrom": 1.079}
{"bond": "C6-H15", "length_angstrom": 1.077}

{"angle": "C1-Si2-C3", "value_degrees": 111.0}
{"angle": "Si2-C3-C4", "value_degrees": 127.3}
{"angle": "Si2-C3-S7", "value_degrees": 123.1}
{"angle": "C4-C3-S7", "value_degrees": 109.6}
{"angle": "C3-C4-C5", "value_degrees": 113.8}
{"angle": "C4-C5-C6", "value_degrees": 112.1}
{"angle": "C5-C6-S7", "value_degrees": 111.3}
{"angle": "C6-S7-C3", "value_degrees": 93.1}